**Bonds broken and formed, computed (gas phase, 298.15 K, bond dissociation enthalpies in kJ/mol, ±2 kJ/mol)**

COC1CC(Cl)CO1 + hydrogen chloride, Cl -> ClC1COC(Cl)C1 + methanol, CO: ΔH 23 kJ/mol
  broken: C-O in COC1CC(Cl)CO1 376, Cl-H in hydrogen chloride, Cl 431
  formed: C-Cl in ClC1COC(Cl)C1 346, O-H in methanol, CO 438